# Calculated enthalpies of homolysis (gas phase, 298.15 K, some bonds left out, machine-learned potential, ±0.5 kcal/mol)

## CCC1CC(F)OC1=O

bond: radicals formed | enthalpy of homolysis (kcal/mol)
C-F: CCC1C[CH]OC1=O + [F] (fluorine atom) | 117.9
C-H: CCC1C[C](F)OC1=O + [H] (hydrogen atom) | 101.8
C-H: [CH2]CC1CC(F)OC1=O + [H] (hydrogen atom) | 101.6
C-H: CCC1[CH]C(F)OC1=O + [H] (hydrogen atom) | 101.1
C-H: C[CH]C1CC(F)OC1=O + [H] (hydrogen atom) | 99.6
C-H: CC[C]1CC(F)OC1=O + [H] (hydrogen atom) | 91.9
C-C: [CH3] (methyl radical) + [CH2]C1CC(F)OC1=O | 90.6
C-C: [CH2]C (ethyl radical) + O=C1[CH]CC(F)O1 | 85.1

## COC#CN(Cc1nnns1)C(F)F

C-F: COC#CN([CH]F)Cc1nnns1 + [F] (fluorine atom) | 119.5
C-N: [C]#COC + FC(F)[N]Cc1nnns1 | 107.5
C-C: [CH2]N(C#COC)C(F)F + [c]1nnns1 | 102.9
C-H: COC#CN(Cc1nnns1)[C](F)F + [H] (hydrogen atom) | 102.7
C-O: C[O] (methoxy radical) + [C]#CN(Cc1nnns1)C(F)F | 101.0
C-H: [CH2]OC#CN(Cc1nnns1)C(F)F + [H] (hydrogen atom) | 100.6
C-H: COC#CN([CH]c1nnns1)C(F)F + [H] (hydrogen atom) | 82.8
C-N: COC#C[N]Cc1nnns1 + F[CH]F | 75.6
C-N: COC#C[N]C(F)F + [CH2]c1nnns1 | 57.6
C-O: [CH3] (methyl radical) + [O]C#CN(Cc1nnns1)C(F)F | 37.2

## C=C(C)CO[SiH2]CF

O-Si: C=C(C)C[O] + FC[SiH2] | 115.2
C-H: [CH]=C(C)CO[SiH2]CF + [H] (hydrogen atom) | 111.9
C-F: [CH2][SiH2]OCC(=C)C + [F] (fluorine atom) | 103.9
C-C: C=[C]CO[SiH2]CF + [CH3] (methyl radical) | 100.8
C-C: C=[C]C + [CH2]O[SiH2]CF | 96.6
C-H: C=C(C)CO[SiH2][CH]F + [H] (hydrogen atom) | 94.0
Si-H: C=C(C)CO[SiH]CF + [H] (hydrogen atom) | 93.5
C-H: [CH2]C(=C)CO[SiH2]CF + [H] (hydrogen atom) | 89.3
C-Si: C=C(C)CO[SiH2] + [CH2]F | 85.1
C-O: [CH2]C(=C)C + [O][SiH2]CF | 83.9

## CC(=O)C(C)(C)CC(C)(C)C

C-H: [CH2]C(C)(C)CC(C)(C)C(C)=O + [H] (hydrogen atom) | 101.3
C-H: [CH2]C(C)(CC(C)(C)C)C(C)=O + [H] (hydrogen atom) | 101.0
C-H: CC(=O)C(C)(C)[CH]C(C)(C)C + [H] (hydrogen atom) | 96.8
C-H: [CH2]C(=O)C(C)(C)CC(C)(C)C + [H] (hydrogen atom) | 96.1
C-C: C[C](C)CC(C)(C)C(C)=O + [CH3] (methyl radical) | 82.8
C-C: [CH3] (methyl radical) + CC(C)(C)CC(C)(C)[C]=O | 82.3
C-C: [CH2]C(C)(C)C(C)=O + C[C](C)C (tert-butyl radical) | 82.1
C-C: C[C]=O (acetyl radical) + C[C](C)CC(C)(C)C | 75.8
C-C: C[C](CC(C)(C)C)C(C)=O + [CH3] (methyl radical) | 73.6
C-C: C[C](C)C(C)=O + [CH2]C(C)(C)C | 73.1